## Calculated reaction thermochemistry (isolated molecules, 298.15 K, ±0.6 kcal/mol)

{"reaction": "OCCCCC(Cl)Cl -> C=CCCC(Cl)Cl + O", "heat_of_reaction_kcal_per_mol": 8.0}
{"reaction": "OCCCCC(Cl)Cl -> OCCCC=CCl + Cl", "heat_of_reaction_kcal_per_mol": 11.6}
{"reaction": "OCCCCC(Cl)Cl + ClCl -> OCCCC(Cl)C(Cl)Cl + Cl", "heat_of_reaction_kcal_per_mol": -27.9}
{"reaction": "OCCCCC(Cl)Cl + ClCl -> OCCCCC(Cl)(Cl)Cl + Cl", "heat_of_reaction_kcal_per_mol": -24.1}
{"reaction": "C#CCCCOC=O + OO -> C#CCCCOC(=O)O + O", "heat_of_reaction_kcal_per_mol": -81.4}
{"reaction": "C#CCCCOC=O + [H][H] -> C=CCCCOC=O", "heat_of_reaction_kcal_per_mol": -39.8}
{"reaction": "C#CCCCOC=O + ClCl -> C#CCCC(Cl)OC=O + Cl", "heat_of_reaction_kcal_per_mol": -29.9}
{"reaction": "C#CCCCOC=O + C -> C#C + CCCCOC=O", "heat_of_reaction_kcal_per_mol": 7.4}
{"reaction": "C=C(C)CCOC=O + O -> CC(C)(O)CCOC=O", "heat_of_reaction_kcal_per_mol": -12.9}
{"reaction": "C=C(C)CCOC=O + O -> C=C(C)CCO + O=CO", "heat_of_reaction_kcal_per_mol": 3.7}
{"reaction": "C=C(C)CCOC=O + C -> C=C(C)C + CCOC=O", "heat_of_reaction_kcal_per_mol": 2.0}
{"reaction": "C=C(C)CCOC=O + BrBr -> CC(Br)(CBr)CCOC=O", "heat_of_reaction_kcal_per_mol": -28.3}
{"reaction": "CC#CCCOC=O + O -> CC#CCCO + O=CO", "heat_of_reaction_kcal_per_mol": 3.0}
{"reaction": "CC#CCCOC=O + ClCl -> O=COCCC#CCCl + Cl", "heat_of_reaction_kcal_per_mol": -23.9}
{"reaction": "CC#CCCOC=O + OO -> CC#CCCOC(=O)O + O", "heat_of_reaction_kcal_per_mol": -81.4}
{"reaction": "CC#CCCOC=O + C -> C#CCCOC=O + CC", "heat_of_reaction_kcal_per_mol": 7.0}
{"reaction": "CC(=O)NCCOC=O + O -> CC(=O)O + NCCOC=O", "heat_of_reaction_kcal_per_mol": 5.8}
{"reaction": "CC(=O)NCCOC=O + ClCl -> CC(=O)NCC(Cl)OC=O + Cl", "heat_of_reaction_kcal_per_mol": -27.4}
{"reaction": "CC(=O)NCCOC=O + OO -> CC(=O)NCCOC(=O)O + O", "heat_of_reaction_kcal_per_mol": -81.3}
{"reaction": "CC(=O)NCCOC=O + C -> CC + O=CNCCOC=O", "heat_of_reaction_kcal_per_mol": 9.2}
{"reaction": "CC(=O)OCCOC=O + ClCl -> CC(=O)OCC(Cl)OC=O + Cl", "heat_of_reaction_kcal_per_mol": -27.5}
{"reaction": "CC(=O)OCCOC=O + OO -> CC(=O)OCCOC(=O)O + O", "heat_of_reaction_kcal_per_mol": -81.3}
{"reaction": "CC(=O)OCCOC=O + O -> CC(=O)OCCO + O=CO", "heat_of_reaction_kcal_per_mol": 3.7}
{"reaction": "CC(=O)OCCOC=O + C -> CC + O=COCCOC=O", "heat_of_reaction_kcal_per_mol": 10.9}